**Geometry, calculated (isolated molecules, Å, at the energy minimum)**

O=C(O[C@@H]1OCC[C@H]1/N=C/c1ncon1)c1cccnc1, C13H12N4O4

33
O=C(O[C@@H]1OCC[C@H]1/N=C/c1ncon1)c1cccnc1
O -0.4722 1.0281 1.4527
C -0.8410 1.5026 0.4036
O -0.2844 1.2157 -0.7804
C 0.8826 0.3542 -0.7271
O 1.5281 0.4717 -1.9339
C 1.1943 -0.6364 -2.7920
C 0.1203 -1.4248 -2.0545
C 0.4231 -1.0979 -0.5951
N 1.5526 -1.8828 -0.1380
C 1.4463 -2.4035 1.0137
C 2.5366 -3.1990 1.5803
N 3.7409 -3.4632 0.9648
C 4.3295 -4.1759 1.8625
O 3.6145 -4.3830 2.9723
N 2.4064 -3.7207 2.7724
C -1.9663 2.4634 0.2802
C -2.6907 2.7975 1.4199
C -3.7354 3.6978 1.2946
C -4.0102 4.2245 0.0363
N -3.3235 3.9165 -1.0668
C -2.3189 3.0484 -0.9353
H 1.5199 0.6974 0.0826
H 0.8561 -0.2404 -3.7464
H 2.0978 -1.2252 -2.9374
H 0.1747 -2.4921 -2.2529
H -0.8748 -1.0623 -2.3067
H -0.4415 -1.1785 0.0669
H 0.5654 -2.2940 1.6502
H 5.3106 -4.6165 1.8257
H -2.4239 2.3518 2.3674
H -4.3296 3.9895 2.1476
H -4.8215 4.9289 -0.0949
H -1.7657 2.8084 -1.8322

Rotational constants (GHz): 0.709, 0.127, 0.111

O=C(O[C@@H]1OCC[C@H]2O[C@@H]12)c1cn[nH]c1, C9H10N2O4

25
O=C(O[C@@H]1OCC[C@H]2O[C@@H]12)c1cn[nH]c1
O -0.8029 2.3183 0.8603
C -0.5834 1.5962 -0.0766
O -0.4840 0.2444 0.0089
C -0.5465 -0.3031 1.3346
O 0.7032 -0.2969 1.9296
C 1.6161 -1.2188 1.3385
C 1.2019 -2.6521 1.6158
C -0.2592 -2.8516 1.2968
O -1.1782 -2.4685 2.3279
C -1.1279 -1.6808 1.1480
C -0.4058 2.0451 -1.4555
C -0.1383 1.3028 -2.6272
N -0.0488 2.0878 -3.6900
N -0.2585 3.3295 -3.2033
C -0.4756 3.3570 -1.8791
H -1.1818 0.3265 1.9513
H 2.5843 -0.9898 1.7743
H 1.6684 -1.0385 0.2618
H 1.3657 -2.9008 2.6643
H 1.8083 -3.3271 1.0108
H -0.5424 -3.7658 0.7896
H -2.0066 -1.7247 0.5158
H -0.0102 0.2397 -2.7273
H -0.2384 4.1069 -3.8368
H -0.6596 4.2642 -1.3325

Rotational constants (GHz): 1.536, 0.306, 0.291

O=C(O[C@@H]1OCCC[C@H]1CO)[C@@]12CCCCC[C@@H]1CCCC2, C18H30O4

52
O=C(O[C@@H]1OCCC[C@H]1CO)[C@@]12CCCCC[C@@H]1CCCC2
O 0.9300 -1.5175 0.9226
C 0.4306 -0.7150 0.1626
O -0.5138 -1.0534 -0.7210
C -0.9201 -2.4468 -0.7057
O -1.4603 -2.7244 -1.9432
C -2.6099 -1.9431 -2.2943
C -3.4999 -1.6409 -1.0929
C -3.3233 -2.7413 -0.0574
C -1.8877 -2.7125 0.4617
C -1.5216 -4.0087 1.1661
O -0.3488 -3.9146 1.9465
C 0.7137 0.7846 0.1871
C -0.3034 1.2752 1.2483
C -0.6584 2.7598 1.2731
C 0.5017 3.7535 1.4357
C 1.7929 3.1711 2.0028
C 2.6089 2.4007 0.9663
C 2.1803 0.9686 0.6332
C 3.1158 0.3922 -0.4405
C 2.8827 1.0101 -1.8180
C 1.4263 0.8640 -2.2466
C 0.4752 1.4177 -1.1876
H -0.0211 -3.0540 -0.6248
H -2.2786 -1.0274 -2.7855
H -3.1392 -2.5561 -3.0206
H -4.5344 -1.5611 -1.4248
H -3.2240 -0.6829 -0.6482
H -3.5299 -3.7129 -0.5139
H -4.0156 -2.6171 0.7743
H -1.7859 -1.8970 1.1825
H -1.4220 -4.8024 0.4148
H -2.3343 -4.2952 1.8358
H 0.2020 -3.1990 1.6056
H 0.0664 0.9592 2.2261
H -1.2432 0.7357 1.0921
H -1.2261 3.0093 0.3752
H -1.3527 2.8852 2.1063
H 0.7412 4.2047 0.4697
H 0.1650 4.5742 2.0704
H 1.5896 2.5464 2.8765
H 2.4088 3.9989 2.3593
H 2.6497 3.0077 0.0582
H 3.6407 2.3256 1.3187
H 2.3011 0.3740 1.5417
H 4.1519 0.5427 -0.1310
H 2.9645 -0.6879 -0.5045
H 3.5363 0.5323 -2.5492
H 3.1536 2.0684 -1.8062
H 1.2008 -0.1918 -2.4169
H 1.2575 1.3764 -3.1950
H 0.6294 2.4951 -1.0955
H -0.5622 1.2698 -1.4898

Rotational constants (GHz): 0.467, 0.181, 0.179

O=C(O[C@@H]1OCCC[C@H]1CO)[C@]12CCCCC[C@@H]1CCCC2, C18H30O4

52
O=C(O[C@@H]1OCCC[C@H]1CO)[C@]12CCCCC[C@@H]1CCCC2
O -1.6806 0.8051 0.3529
C -0.5508 0.4326 0.1808
O -0.0064 0.2661 -1.0539
C -0.8975 0.4264 -2.1659
O -1.6012 -0.7582 -2.3898
C -0.7741 -1.8663 -2.7447
C 0.0270 -1.5840 -4.0007
C 0.8495 -0.3143 -3.8017
C -0.0408 0.8441 -3.3531
C -0.9344 1.3484 -4.4721
O -1.5135 2.5724 -4.0375
C 0.4448 0.0372 1.2573
C 0.6465 -1.5014 1.1060
C 0.9820 -2.2289 2.4044
C -0.2290 -2.4615 3.3399
C -1.4819 -1.6587 2.9963
C -1.3368 -0.1514 3.1808
C -0.0333 0.4637 2.6649
C -0.0977 1.9882 2.7973
C 1.2350 2.6552 2.4840
C 1.7314 2.2393 1.1061
C 1.7997 0.7224 0.9931
H -1.6428 1.1752 -1.9204
H -0.1015 -2.1001 -1.9143
H -1.4586 -2.6999 -2.8800
H -0.6540 -1.4744 -4.8465
H 0.6765 -2.4340 -4.2138
H 1.3797 -0.0436 -4.7160
H 1.6029 -0.4957 -3.0328
H 0.5766 1.6851 -3.0314
H -1.7119 0.6151 -4.6979
H -0.3324 1.5053 -5.3723
H -2.2264 2.8033 -4.6336
H -0.2385 -1.9580 0.6594
H 1.4532 -1.6520 0.3862
H 1.4184 -3.1941 2.1441
H 1.7689 -1.6832 2.9273
H -0.4908 -3.5207 3.3174
H 0.0603 -2.2439 4.3709
H -1.7905 -1.8744 1.9724
H -2.3015 -2.0074 3.6277
H -2.1820 0.3513 2.7124
H -1.3823 0.0777 4.2500
H 0.7667 0.1308 3.3361
H -0.4094 2.2333 3.8152
H -0.8726 2.3706 2.1295
H 1.1400 3.7402 2.5458
H 1.9746 2.3565 3.2337
H 1.0536 2.6298 0.3399
H 2.7137 2.6694 0.9048
H 2.1634 0.4265 0.0098
H 2.5087 0.3346 1.7321

Rotational constants (GHz): 0.463, 0.188, 0.164

O=C(O[C@@H]1OCCc2cnc3ccccc3c21)[C@H]1CN1, C15H14N2O3

34
O=C(O[C@@H]1OCCc2cnc3ccccc3c21)[C@H]1CN1
O 2.3214 1.9395 0.3039
C 2.2385 0.7893 0.6575
O 1.0889 0.1589 0.9602
C -0.1098 0.9712 0.9807
O -0.3827 1.3507 2.2809
C -0.8808 0.2770 3.0805
C -2.2533 -0.1288 2.5907
C -2.2136 -0.3588 1.1064
C -3.2301 -1.1053 0.4572
N -3.2709 -1.3528 -0.8267
C -2.2602 -0.8502 -1.5970
C -2.3019 -1.1131 -2.9855
C -1.3194 -0.6320 -3.8115
C -0.2597 0.1350 -3.2819
C -0.1943 0.4031 -1.9374
C -1.1935 -0.0882 -1.0605
C -1.1958 0.1487 0.3422
C 3.3998 -0.1245 0.7849
C 4.3837 -0.0760 -0.3306
N 4.7097 0.5070 0.9635
H 0.0899 1.8856 0.4296
H -0.9058 0.6558 4.0979
H -0.1863 -0.5651 3.0334
H -2.5805 -1.0352 3.1029
H -2.9752 0.6569 2.8243
H -4.0388 -1.5148 1.0544
H -3.1293 -1.6985 -3.3597
H -1.3544 -0.8356 -4.8722
H 0.5056 0.5174 -3.9423
H 0.6216 0.9996 -1.5522
H 3.2327 -1.0433 1.3243
H 4.9210 -0.9788 -0.5776
H 4.1553 0.5937 -1.1479
H 4.5681 1.5117 0.9075

Rotational constants (GHz): 0.492, 0.280, 0.194

O=C(O[C@@H]1OCN[C@@H]2CSC[C@H]12)c1ccccc1, C13H15NO3S

33
O=C(O[C@@H]1OCN[C@@H]2CSC[C@H]12)c1ccccc1
O -0.8762 -2.1379 1.2195
C -0.1996 -1.7620 0.2997
O 0.0715 -0.4546 0.0503
C -0.5823 0.4822 0.8775
O -1.8389 0.7234 0.3059
C -2.5507 1.6901 1.0837
N -1.9013 2.9649 1.1524
C -0.5402 2.8427 1.6610
C 0.2353 4.1244 1.4344
S 0.6923 4.1089 -0.3283
C 0.5883 2.2883 -0.4676
C 0.2522 1.7486 0.9239
C 0.4633 -2.6557 -0.6828
C 1.1309 -2.1577 -1.8010
C 1.7284 -3.0378 -2.6945
C 1.6661 -4.4092 -2.4700
C 1.0011 -4.9053 -1.3519
C 0.3962 -4.0305 -0.4605
H -0.7085 0.0570 1.8781
H -3.5224 1.7874 0.6120
H -2.6700 1.3017 2.1004
H -1.8784 3.3962 0.2340
H -0.6016 2.6135 2.7285
H 1.1301 4.1447 2.0535
H -0.3693 5.0046 1.6409
H -0.1934 2.0338 -1.1799
H 1.5338 1.8948 -0.8292
H 1.1720 1.5427 1.4756
H 1.1728 -1.0921 -1.9675
H 2.2413 -2.6541 -3.5649
H 2.1339 -5.0910 -3.1661
H 0.9540 -5.9705 -1.1780
H -0.1306 -4.3916 0.4108

Rotational constants (GHz): 0.899, 0.189, 0.165